Bond lengths and angles, calculated (gas phase, atoms numbered as in the SMILES, hydrogens last):

**C[Si](C)(C)[C@H](CC=O)Cc1ccc(C#N)cc1**

| bond | length (Å) |
| --- | --- |
| C1-Si2 | 1.872 |
| Si2-C3 | 1.870 |
| Si2-C4 | 1.865 |
| Si2-C5 | 1.905 |
| C5-C6 | 1.529 |
| C6-C7 | 1.499 |
| C7=O8 | 1.209 |
| C5-C9 | 1.544 |
| C9-C10 | 1.504 |
| C10:C11 | 1.395 |
| C11:C12 | 1.389 |
| C12:C13 | 1.395 |
| C13-C14 | 1.434 |
| C14#N15 | 1.158 |
| C13:C16 | 1.397 |
| C16:C17 | 1.386 |
| C17:C10 | 1.397 |

| angle | value (degrees) |
| --- | --- |
| C1-Si2-C3 | 109.2 |
| C1-Si2-C4 | 108.5 |
| C1-Si2-C5 | 106.2 |
| C3-Si2-C4 | 110.4 |
| C3-Si2-C5 | 109.9 |
| C4-Si2-C5 | 112.6 |
| Si2-C5-C6 | 115.7 |
| Si2-C5-C9 | 111.0 |
| C6-C5-C9 | 112.6 |
| C5-C6-C7 | 116.2 |
| C6-C7-O8 | 124.8 |
| C5-C9-C10 | 113.0 |
| C9-C10-C11 | 120.7 |
| C9-C10-C17 | 120.7 |

**C[Si](C)(C)[C@H](CC=O)Cc1ccc(N)cc1**

| bond | length (Å) |
| --- | --- |
| C1-Si2 | 1.866 |
| Si2-C3 | 1.871 |
| Si2-C4 | 1.874 |
| Si2-C5 | 1.901 |
| C5-C6 | 1.528 |
| C6-C7 | 1.498 |
| C7=O8 | 1.209 |
| C5-C9 | 1.543 |
| C9-C10 | 1.505 |
| C10:C11 | 1.396 |
| C11:C12 | 1.387 |
| C12:C13 | 1.397 |
| C13-N14 | 1.400 |
| C13:C15 | 1.394 |
| C15:C16 | 1.391 |
| C16:C10 | 1.393 |

| angle | value (degrees) |
| --- | --- |
| C1-Si2-C3 | 110.3 |
| C1-Si2-C4 | 108.1 |
| C1-Si2-C5 | 113.0 |
| C3-Si2-C4 | 109.0 |
| C3-Si2-C5 | 110.0 |
| C4-Si2-C5 | 106.2 |
| Si2-C5-C6 | 116.2 |
| Si2-C5-C9 | 111.2 |
| C6-C5-C9 | 112.2 |
| C5-C6-C7 | 116.4 |
| C6-C7-O8 | 125.0 |
| C5-C9-C10 | 113.4 |
| C9-C10-C11 | 121.1 |
| C9-C10-C16 | 121.3 |

**C[Si](C)(C)[C@H](CC=O)Cc1ccccc1**

| bond | length (Å) |
| --- | --- |
| C1-Si2 | 1.867 |
| Si2-C3 | 1.874 |
| Si2-C4 | 1.872 |
| Si2-C5 | 1.896 |
| C5-C6 | 1.527 |
| C6-C7 | 1.507 |
| C7=O8 | 1.207 |
| C5-C9 | 1.542 |
| C9-C10 | 1.504 |
| C10:C11 | 1.397 |
| C11:C12 | 1.389 |
| C12:C13 | 1.392 |
| C13:C14 | 1.389 |
| C14:C15 | 1.392 |
| C15:C10 | 1.393 |

| angle | value (degrees) |
| --- | --- |
| C1-Si2-C3 | 107.9 |
| C1-Si2-C4 | 110.3 |
| C1-Si2-C5 | 111.5 |
| C3-Si2-C4 | 108.9 |
| C3-Si2-C5 | 108.5 |
| C4-Si2-C5 | 109.7 |
| Si2-C5-C6 | 112.1 |
| Si2-C5-C9 | 114.1 |
| C6-C5-C9 | 109.1 |
| C5-C6-C7 | 114.4 |
| C6-C7-O8 | 124.7 |
| C5-C9-C10 | 113.7 |
| C9-C10-C11 | 120.1 |
| C9-C10-C15 | 121.4 |